Vibrations, calculated (gas phase, harmonic):

C[S@](=O)[C@@H](O)/C=C/C(=O)[C@H]1CO1, C7H10O4S

Harmonic vibrations (cm^-1): 26, 55, 68, 86, 116, 139, 208, 214, 240, 257, 294, 302, 311, 377, 487, 497, 578, 605, 638, 672, 702, 738, 866, 876, 892, 929, 940, 957, 972, 992, 1019, 1080, 1098, 1153, 1160, 1168, 1173, 1206, 1259, 1308, 1328, 1333, 1357, 1402, 1453, 1457, 1471, 1528, 1686, 1749, 3045, 3067, 3113, 3152, 3161, 3164, 3176, 3213, 3215, 3519
Zero-point energy: 4.541 eV
Entropy at 298.15 K (vibrations below 60 cm^-1 counted as 60): 478.1 J/(mol K)
Rotational constants (GHz): 1.848, 0.357, 0.336

C[S@](=O)[C@H](O)/C=C\C(=O)c1ccc(F)cc1, C11H11FO3S

Harmonic vibrations (cm^-1): 20, 39, 54, 64, 107, 111, 146, 214, 224, 253, 275, 293, 304, 331, 382, 404, 422, 422, 444, 498, 513, 554, 603, 616, 640, 653, 688, 714, 769, 823, 827, 835, 854, 878, 946, 961, 970, 995, 1013, 1021, 1034, 1060, 1073, 1117, 1138, 1176, 1216, 1248, 1268, 1274, 1310, 1323, 1326, 1333, 1411, 1440, 1459, 1465, 1473, 1550, 1635, 1651, 1660, 1714, 3047, 3066, 3155, 3161, 3171, 3196, 3207, 3208, 3221, 3222, 3568
Zero-point energy: 5.483 eV
Entropy at 298.15 K (vibrations below 60 cm^-1 counted as 60): 523.0 J/(mol K)
Rotational constants (GHz): 1.576, 0.173, 0.165

C[S@](=O)[C@@H](O)/C=C/C(=O)c1ccc(F)cc1, C11H11FO3S

Harmonic vibrations (cm^-1): 17, 31, 52, 60, 89, 103, 156, 202, 210, 218, 248, 292, 303, 308, 330, 378, 410, 421, 484, 496, 517, 600, 606, 638, 643, 667, 696, 709, 762, 827, 832, 856, 882, 890, 936, 957, 968, 979, 995, 1006, 1032, 1047, 1078, 1116, 1152, 1171, 1176, 1232, 1270, 1310, 1317, 1330, 1331, 1339, 1361, 1442, 1456, 1457, 1471, 1550, 1637, 1652, 1681, 1728, 3045, 3066, 3152, 3164, 3166, 3202, 3208, 3218, 3221, 3225, 3506
Zero-point energy: 5.473 eV
Entropy at 298.15 K (vibrations below 60 cm^-1 counted as 60): 529.8 J/(mol K)
Rotational constants (GHz): 1.405, 0.160, 0.152

C[S@](=O)[C@@H](O)/C=C\C(=O)c1ccc(F)cc1, C11H11FO3S

Harmonic vibrations (cm^-1): 21, 37, 54, 82, 116, 124, 135, 216, 231, 249, 279, 300, 324, 335, 369, 403, 421, 439, 447, 500, 517, 559, 596, 634, 640, 652, 701, 711, 765, 819, 825, 833, 856, 877, 957, 969, 970, 994, 1006, 1026, 1035, 1060, 1071, 1117, 1150, 1155, 1176, 1227, 1271, 1274, 1321, 1325, 1328, 1335, 1431, 1452, 1460, 1466, 1470, 1551, 1631, 1646, 1654, 1701, 3049, 3106, 3158, 3166, 3175, 3201, 3208, 3212, 3222, 3223, 3429
Zero-point energy: 5.483 eV
Entropy at 298.15 K (vibrations below 60 cm^-1 counted as 60): 518.6 J/(mol K)
Rotational constants (GHz): 1.493, 0.184, 0.171

C[S@](=O)[C@@H](O)/C=C/C(=O)c1ccc([N+](=O)[O-])cc1, C11H11NO5S

Harmonic vibrations (cm^-1): 12, 27, 44, 54, 64, 78, 96, 147, 176, 204, 215, 240, 248, 281, 297, 308, 312, 371, 416, 444, 469, 496, 514, 543, 608, 635, 642, 653, 685, 704, 720, 737, 783, 853, 856, 870, 889, 900, 938, 958, 980, 992, 1006, 1008, 1032, 1052, 1077, 1121, 1132, 1150, 1170, 1196, 1228, 1312, 1315, 1330, 1335, 1346, 1358, 1386, 1436, 1455, 1457, 1471, 1530, 1587, 1647, 1652, 1684, 1729, 3046, 3071, 3153, 3165, 3167, 3203, 3213, 3215, 3237, 3238, 3507
Zero-point energy: 5.758 eV
Entropy at 298.15 K (vibrations below 60 cm^-1 counted as 60): 567.2 J/(mol K)
Rotational constants (GHz): 1.012, 0.127, 0.118

C[S@](=O)[C@@H](O)/C=C/C(=O)c1ccco1, C9H10O4S

Harmonic vibrations (cm^-1): 21, 47, 56, 71, 103, 141, 200, 205, 210, 222, 253, 293, 305, 349, 410, 496, 502, 589, 606, 617, 648, 657, 703, 749, 770, 844, 854, 888, 899, 906, 930, 945, 958, 981, 1012, 1029, 1062, 1080, 1117, 1153, 1171, 1188, 1252, 1260, 1314, 1329, 1334, 1354, 1424, 1453, 1457, 1472, 1513, 1617, 1681, 1725, 3045, 3066, 3152, 3164, 3164, 3220, 3264, 3278, 3290, 3528
Zero-point energy: 4.872 eV
Entropy at 298.15 K (vibrations below 60 cm^-1 counted as 60): 498.8 J/(mol K)
Rotational constants (GHz): 1.641, 0.245, 0.231